## Isomers (computed, gas phase, 298.15 K)

### C10H16O4 (±0.2 kcal/mol)

isomer: ΔH relative to the lowest isomer listed (kcal/mol)
- COC(=O)[C@H]1C[C@@H](C(C)(C)C)C(=O)O1: 1.0
- COC(=O)[C@H]1C[C@H](C(C)(C)C)C(=O)O1: 0.0

### C12H15N (±0.6 kcal/mol)

- C=C(/C=C/Cc1ccccc1)CN: 28.3
- C=C(/C=C/c1ccc(C)cc1)CN: 23.1
- C=C(/C=C/c1ccc(N)cc1)CC: 18.1
- CC(C)(C#N)CCc1ccccc1: 2.5
- CCC(C)(C)c1ccc(C#N)cc1: 2.3
- CC(C)(CC#N)Cc1ccccc1: 0.0

### C17H22O (±0.3 kcal/mol)

- C=CC[C@H](C=C)C[C@@H](C=C)c1ccc(OC)cc1: 1.0
- C=CC[C@H](C=C)C[C@H](C=C)c1ccc(OC)cc1: 0.0

### C19H35N3O2 (±0.3 kcal/mol)

- C=C[C@H]1CCC[C@]2(C(C)(C)C)OC[C@@H](O[C@@]3(NN)C[C@@H]3CN)[C@H]2C1: 11.5
- C=C[C@H]1CCC[C@@]2(C(C)(C)C)OC[C@H](O[C@]3(NN)C[C@H]3CN)[C@@H]2C1: 9.4
- C=C[C@H]1CCC[C@@]2(C(C)(C)C)OC[C@H](O[C@]3(NN)C[C@@H]3CN)[C@H]2C1: 2.8
- C=C[C@H]1CCC[C@]2(C(C)(C)C)OC[C@H](O[C@]3(NN)C[C@H]3CN)[C@@H]2C1: 0.0

### C9H13N (±0.5 kcal/mol)

- C[C@H](N)Cc1ccccc1: 0.6
- Cc1ccc([C@H](C)N)cc1: 0.0

### C10H10ClNO2 (±0.2 kcal/mol)

- N#Cc1ccc(C[C@H](O)[C@H](O)Cl)cc1: 0.1
- N#Cc1ccc(C[C@H](O)[C@@H](O)Cl)cc1: 0.0